Computed positions (Å), relaxed positions (Å), forces (eV/Å, ±0.009) and work on the way back, half of force times distance (eV), distorted molecules. Atoms in the order of the SMILES, hydrogens last

C[C@@H]1CCC=C1c1ccncc1

| atom | x (Å) | y (Å) | z (Å) | x0 (Å) | y0 (Å) | z0 (Å) | Fx (eV/Å) | Fy (eV/Å) | Fz (eV/Å) | work (eV) |
| --- | --- | --- | --- | --- | --- | --- | --- | --- | --- | --- |
| C1 | 1.786 | -1.311 | -0.783 | 1.797 | -1.154 | -0.758 | 6.185 | 9.159 | 6.134 | 0.830 |
| C2 | 1.051 | -0.953 | 0.495 | 1.052 | -0.911 | 0.554 | -2.773 | 0.661 | 2.752 | 0.094 |
| C3 | 0.641 | -2.162 | 1.375 | 0.690 | -2.218 | 1.284 | 2.839 | -3.606 | 2.018 | 0.079 |
| C4 | -0.705 | -2.537 | 0.929 | -0.753 | -2.542 | 0.863 | -3.830 | -1.798 | -2.666 | 0.184 |
| C5 | -1.477 | -1.050 | 0.468 | -1.284 | -1.202 | 0.445 | 22.218 | -6.361 | 2.944 | 2.594 |
| C6 | -0.389 | -0.290 | 0.404 | -0.309 | -0.296 | 0.287 | 0.617 | 2.402 | -4.770 | 0.297 |
| C7 | -0.438 | 1.191 | -0.383 | -0.480 | 1.092 | -0.163 | 4.778 | -6.510 | 7.226 | 1.017 |
| C8 | 0.602 | 1.937 | 0.099 | 0.514 | 2.051 | 0.034 | -1.741 | 4.134 | -4.656 | 0.464 |
| C9 | 0.383 | 3.391 | -0.529 | 0.304 | 3.356 | -0.394 | -1.789 | -3.383 | 2.715 | 0.313 |
| N10 | -0.760 | 3.904 | -0.864 | -0.807 | 3.772 | -1.004 | -2.908 | -4.731 | -1.617 | 0.494 |
| C11 | -1.836 | 2.688 | -1.095 | -1.755 | 2.849 | -1.200 | -0.993 | 13.341 | -4.389 | 1.264 |
| C12 | -1.629 | 1.498 | -0.891 | -1.642 | 1.525 | -0.808 | 1.165 | -3.028 | 0.646 | -0.022 |
| H13 | 2.786 | -1.774 | -0.548 | 2.777 | -1.593 | -0.572 | -0.954 | 0.828 | -0.390 | 0.084 |
| H14 | 1.374 | -1.743 | -1.459 | 1.230 | -1.838 | -1.391 | -5.630 | -5.974 | -7.334 | 0.440 |
| H15 | 1.896 | -0.144 | -1.472 | 1.937 | -0.226 | -1.313 | 0.353 | -3.201 | 2.241 | 0.317 |
| H16 | 1.467 | -0.206 | 1.192 | 1.663 | -0.273 | 1.194 | 1.251 | -0.561 | -0.795 | 0.141 |
| H17 | 1.396 | -3.161 | 1.110 | 1.390 | -3.021 | 1.056 | -1.851 | 2.812 | 0.925 | 0.177 |
| H18 | 0.605 | -2.185 | 2.650 | 0.717 | -2.049 | 2.361 | 0.557 | 1.008 | -3.602 | 0.620 |
| H19 | -0.593 | -3.413 | -0.043 | -0.790 | -3.244 | 0.025 | -0.753 | 2.838 | 2.466 | 0.398 |
| H20 | -1.344 | -3.047 | 1.697 | -1.331 | -2.990 | 1.671 | 0.702 | 0.296 | -0.690 | 0.022 |
| H21 | -2.296 | -0.937 | 0.413 | -2.335 | -1.015 | 0.269 | -19.039 | 2.747 | -1.461 | 0.369 |
| H22 | 1.544 | 1.598 | 0.508 | 1.443 | 1.796 | 0.522 | -0.346 | 0.146 | -0.009 | 0.032 |
| H23 | 0.932 | 4.176 | -0.254 | 1.069 | 4.106 | -0.238 | 3.498 | 2.517 | 0.803 | 0.158 |
| H24 | -2.663 | 3.070 | -1.824 | -2.651 | 3.191 | -1.703 | 1.103 | -0.440 | 2.174 | 0.112 |
| H25 | -2.434 | 0.923 | -0.957 | -2.446 | 0.836 | -1.021 | -2.658 | -3.298 | -0.668 | 0.181 |

Sum of the work: 10.656 eV. Energy above the relaxed shape: 11.009 eV

CC(=O)N[C@@H]1CCCO1

| atom | x (Å) | y (Å) | z (Å) | x0 (Å) | y0 (Å) | z0 (Å) | Fx (eV/Å) | Fy (eV/Å) | Fz (eV/Å) | work (eV) |
| --- | --- | --- | --- | --- | --- | --- | --- | --- | --- | --- |
| C1 | -3.225 | 0.387 | 0.016 | -3.219 | 0.381 | 0.029 | 0.785 | -0.372 | 0.610 | 0.007 |
| C2 | -1.833 | 0.695 | -0.451 | -1.829 | 0.701 | -0.460 | -0.073 | 0.916 | -1.797 | 0.011 |
| O3 | -1.635 | 1.285 | -1.535 | -1.627 | 1.269 | -1.521 | -0.030 | -0.890 | 1.699 | 0.019 |
| N4 | -0.823 | 0.295 | 0.351 | -0.808 | 0.314 | 0.346 | 1.041 | 0.734 | -0.791 | 0.017 |
| C5 | 0.547 | 0.770 | 0.091 | 0.556 | 0.753 | 0.081 | 0.477 | -2.933 | 0.239 | 0.026 |
| C6 | 1.224 | -0.071 | -0.994 | 1.222 | -0.068 | -1.013 | -0.768 | 0.135 | -1.450 | 0.015 |
| C7 | 1.770 | -1.244 | -0.224 | 1.778 | -1.245 | -0.219 | 1.315 | 0.063 | 0.334 | 0.006 |
| C8 | 2.237 | -0.571 | 1.062 | 2.227 | -0.551 | 1.055 | -0.273 | 0.243 | -1.337 | 0.008 |
| O9 | 1.330 | 0.478 | 1.259 | 1.297 | 0.522 | 1.262 | -1.648 | 1.679 | 0.259 | 0.065 |
| H10 | -3.205 | -0.229 | 0.909 | -3.223 | -0.255 | 0.912 | -0.156 | -0.094 | 0.072 | 0.003 |
| H11 | -3.714 | 1.306 | 0.235 | -3.727 | 1.315 | 0.258 | -0.402 | 0.757 | 0.187 | 0.008 |
| H12 | -3.768 | -0.100 | -0.757 | -3.767 | -0.107 | -0.773 | -0.357 | -0.410 | -0.620 | 0.006 |
| H13 | -0.973 | 0.007 | 1.281 | -0.994 | 0.012 | 1.286 | -0.378 | -0.298 | 0.856 | 0.005 |
| H14 | 0.540 | 1.786 | -0.153 | 0.543 | 1.819 | -0.141 | -0.012 | 1.576 | -0.024 | 0.026 |
| H15 | 0.519 | -0.372 | -1.821 | 0.517 | -0.333 | -1.795 | 0.647 | 0.462 | 0.939 | 0.021 |
| H16 | 2.020 | 0.537 | -1.447 | 2.032 | 0.514 | -1.453 | -0.096 | -0.257 | 0.136 | 0.002 |
| H17 | 2.603 | -1.764 | -0.691 | 2.593 | -1.759 | -0.724 | -0.005 | 0.081 | -0.284 | 0.005 |
| H18 | 1.028 | -1.978 | -0.023 | 0.990 | -1.967 | -0.005 | -0.815 | -0.508 | 0.210 | 0.015 |
| H19 | 3.207 | -0.123 | 0.944 | 3.229 | -0.130 | 0.941 | 0.703 | -0.039 | -0.111 | 0.008 |
| H20 | 2.219 | -1.168 | 1.931 | 2.211 | -1.187 | 1.937 | 0.044 | -0.849 | 0.871 | 0.011 |

Sum of the work: 0.282 eV. Energy above the relaxed shape: 0.280 eV

CCC[C@@H](C=O)c1ccco1

| atom | x (Å) | y (Å) | z (Å) | x0 (Å) | y0 (Å) | z0 (Å) | Fx (eV/Å) | Fy (eV/Å) | Fz (eV/Å) | work (eV) |
| --- | --- | --- | --- | --- | --- | --- | --- | --- | --- | --- |
| C1 | 0.062 | 1.565 | -2.777 | 0.062 | 1.565 | -2.777 | 1.207 | 2.140 | -1.268 | 0.000 |
| C2 | 0.591 | 0.657 | -1.784 | 0.319 | 0.478 | -1.742 | -7.704 | -5.531 | 1.180 | 1.568 |
| C3 | 0.766 | 1.055 | -0.407 | 0.766 | 1.055 | -0.407 | 1.973 | 1.667 | 1.079 | 0.000 |
| C4 | 1.027 | -0.023 | 0.641 | 1.027 | -0.023 | 0.641 | -0.089 | -0.182 | -0.364 | 0.000 |
| C5 | 1.627 | 0.545 | 1.916 | 1.627 | 0.545 | 1.916 | 0.030 | 0.123 | -0.035 | 0.000 |
| O6 | 1.968 | 1.691 | 2.055 | 1.968 | 1.691 | 2.055 | -0.007 | -0.023 | 0.039 | 0.000 |
| C7 | -0.185 | -0.818 | 0.987 | -0.185 | -0.818 | 0.987 | -0.028 | -0.013 | -0.061 | 0.000 |
| C8 | -0.516 | -2.129 | 0.880 | -0.516 | -2.129 | 0.880 | -0.008 | 0.006 | 0.018 | 0.000 |
| C9 | -1.850 | -2.254 | 1.388 | -1.850 | -2.254 | 1.388 | 0.010 | 0.008 | 0.010 | 0.000 |
| C10 | -2.222 | -1.008 | 1.767 | -2.222 | -1.008 | 1.767 | 0.013 | -0.007 | -0.008 | 0.000 |
| O11 | -1.221 | -0.118 | 1.533 | -1.221 | -0.118 | 1.533 | 0.012 | 0.027 | 0.004 | 0.000 |
| H12 | -0.228 | 1.139 | -3.736 | -0.228 | 1.139 | -3.736 | 0.145 | -0.263 | 0.260 | 0.000 |
| H13 | -0.737 | 2.229 | -2.449 | -0.737 | 2.229 | -2.449 | 0.089 | -0.206 | 0.269 | 0.000 |
| H14 | 0.954 | 2.172 | -2.935 | 0.954 | 2.172 | -2.935 | -0.186 | 0.988 | -0.876 | 0.000 |
| H15 | -0.587 | -0.116 | -1.600 | -0.587 | -0.116 | -1.600 | 2.563 | 1.366 | -0.447 | 0.000 |
| H16 | 1.084 | -0.209 | -2.111 | 1.084 | -0.209 | -2.111 | 1.664 | -0.513 | -0.603 | 0.000 |
| H17 | 1.677 | 1.640 | -0.535 | 1.677 | 1.640 | -0.535 | 0.411 | 0.537 | 1.129 | 0.000 |
| H18 | 0.010 | 1.741 | -0.021 | 0.010 | 1.741 | -0.021 | -0.074 | -0.081 | -0.298 | 0.000 |
| H19 | 1.762 | -0.743 | 0.263 | 1.762 | -0.743 | 0.263 | 0.003 | -0.011 | 0.009 | 0.000 |
| H20 | 1.743 | -0.186 | 2.737 | 1.743 | -0.186 | 2.737 | -0.021 | -0.014 | -0.026 | 0.000 |
| H21 | 0.109 | -2.906 | 0.478 | 0.109 | -2.906 | 0.478 | 0.008 | -0.010 | -0.005 | 0.000 |
| H22 | -2.447 | -3.145 | 1.459 | -2.447 | -3.145 | 1.459 | 0.002 | -0.007 | -0.001 | 0.000 |
| H23 | -3.116 | -0.604 | 2.203 | -3.116 | -0.604 | 2.203 | -0.011 | 0.000 | -0.005 | 0.000 |

Sum of the work: 1.568 eV. Energy above the relaxed shape: 1.974 eV

CC(=O)C/C=C/N

| atom | x (Å) | y (Å) | z (Å) | x0 (Å) | y0 (Å) | z0 (Å) | Fx (eV/Å) | Fy (eV/Å) | Fz (eV/Å) | work (eV) |
| --- | --- | --- | --- | --- | --- | --- | --- | --- | --- | --- |
| C1 | 0.563 | 0.672 | 1.941 | 0.532 | 0.629 | 2.083 | -4.910 | 2.064 | 6.990 | 0.528 |
| C2 | 1.408 | 0.223 | 0.947 | 1.494 | 0.123 | 1.040 | 7.366 | -0.933 | 1.411 | 0.429 |
| O3 | 2.671 | 0.495 | 1.060 | 2.646 | 0.497 | 0.990 | -3.913 | -0.566 | -1.313 | 0.094 |
| C4 | 0.906 | -0.826 | 0.127 | 0.939 | -0.863 | 0.027 | 4.313 | 3.857 | -8.564 | 0.428 |
| C5 | 0.064 | -0.122 | -1.052 | 0.120 | -0.144 | -1.004 | 6.778 | 0.843 | 0.827 | 0.200 |
| C6 | -1.185 | -0.271 | -1.144 | -1.203 | -0.297 | -1.124 | -4.584 | -0.198 | -0.157 | 0.042 |
| N7 | -2.045 | 0.475 | -1.950 | -2.037 | 0.430 | -1.971 | 5.510 | 3.618 | 5.451 | -0.117 |
| H8 | 0.943 | 1.451 | 2.676 | 0.988 | 1.433 | 2.652 | 0.090 | -0.529 | -1.596 | 0.026 |
| H9 | -0.459 | 1.047 | 1.611 | -0.388 | 0.971 | 1.610 | 1.166 | -0.698 | 0.202 | 0.068 |
| H10 | 0.290 | -0.141 | 2.894 | 0.268 | -0.189 | 2.755 | 0.724 | 1.394 | -3.196 | 0.181 |
| H11 | 1.660 | -1.420 | -0.465 | 1.787 | -1.372 | -0.429 | -0.067 | 0.919 | 1.052 | 0.037 |
| H12 | 0.290 | -1.467 | 0.399 | 0.313 | -1.598 | 0.539 | -5.457 | -5.353 | 3.921 | 0.562 |
| H13 | 0.704 | 0.544 | -1.713 | 0.642 | 0.555 | -1.649 | -1.161 | -0.718 | 0.816 | 0.058 |
| H14 | -1.713 | -0.953 | -0.506 | -1.726 | -0.994 | -0.480 | -0.130 | -0.229 | 0.411 | 0.011 |
| H15 | -1.576 | 0.829 | -2.684 | -1.556 | 0.915 | -2.711 | 2.092 | 2.029 | -2.820 | 0.146 |
| H16 | -2.690 | 0.007 | -2.295 | -2.820 | -0.092 | -2.328 | -7.818 | -5.502 | -3.434 | 0.837 |

Sum of the work: 3.531 eV. Energy above the relaxed shape: 3.410 eV

CCC(CC(=O)O)(OC)OC

| atom | x (Å) | y (Å) | z (Å) | x0 (Å) | y0 (Å) | z0 (Å) | Fx (eV/Å) | Fy (eV/Å) | Fz (eV/Å) | work (eV) |
| --- | --- | --- | --- | --- | --- | --- | --- | --- | --- | --- |
| C1 | 2.109 | -1.359 | -0.003 | 2.109 | -1.359 | -0.003 | -0.012 | 0.011 | 0.010 | 0.000 |
| C2 | 1.266 | -0.310 | -0.710 | 1.266 | -0.310 | -0.710 | -0.026 | -0.014 | 0.009 | 0.000 |
| C3 | 0.038 | 0.131 | 0.077 | 0.038 | 0.131 | 0.077 | 0.235 | 0.314 | 0.073 | 0.000 |
| C4 | -0.937 | -1.014 | 0.385 | -0.937 | -1.014 | 0.385 | -0.020 | 0.027 | 0.016 | 0.000 |
| C5 | -1.472 | -1.656 | -0.862 | -1.472 | -1.656 | -0.862 | 0.012 | 0.022 | 0.021 | 0.000 |
| O6 | -0.884 | -2.461 | -1.536 | -0.884 | -2.461 | -1.536 | 0.014 | -0.020 | -0.020 | 0.000 |
| O7 | -2.716 | -1.232 | -1.168 | -2.716 | -1.232 | -1.168 | -0.008 | 0.004 | 0.009 | 0.000 |
| O8 | 0.358 | 0.620 | 1.363 | 0.358 | 0.620 | 1.363 | 0.053 | 0.283 | 0.752 | 0.000 |
| C9 | 1.279 | 1.728 | 1.463 | 1.282 | 1.696 | 1.382 | 0.383 | -2.037 | -5.802 | 0.268 |
| O10 | -0.554 | 1.131 | -0.720 | -0.554 | 1.131 | -0.720 | 0.008 | 0.008 | -0.023 | 0.000 |
| C11 | -1.703 | 1.763 | -0.173 | -1.703 | 1.763 | -0.173 | -0.002 | 0.009 | 0.006 | 0.000 |
| H12 | 1.587 | -2.313 | 0.051 | 1.587 | -2.313 | 0.051 | -0.005 | -0.009 | -0.001 | 0.000 |
| H13 | 3.035 | -1.526 | -0.548 | 3.035 | -1.526 | -0.548 | 0.020 | -0.003 | -0.008 | 0.000 |
| H14 | 2.361 | -1.049 | 1.011 | 2.361 | -1.049 | 1.011 | -0.003 | 0.000 | -0.003 | 0.000 |
| H15 | 1.850 | 0.586 | -0.915 | 1.850 | 0.586 | -0.915 | 0.014 | 0.029 | 0.007 | 0.000 |
| H16 | 0.925 | -0.684 | -1.673 | 0.925 | -0.684 | -1.673 | 0.011 | -0.001 | -0.008 | 0.000 |
| H17 | -1.750 | -0.627 | 0.994 | -1.750 | -0.627 | 0.994 | 0.009 | 0.003 | 0.000 | 0.000 |
| H18 | -0.403 | -1.768 | 0.955 | -0.403 | -1.768 | 0.955 | 0.013 | -0.020 | 0.016 | 0.000 |
| H19 | -2.957 | -1.683 | -1.987 | -2.957 | -1.683 | -1.987 | -0.004 | -0.003 | -0.009 | 0.000 |
| H20 | 1.002 | 2.470 | 0.668 | 1.002 | 2.470 | 0.668 | 0.196 | -0.284 | 0.938 | 0.000 |
| H21 | 1.251 | 2.102 | 2.389 | 1.251 | 2.102 | 2.389 | -0.224 | 1.238 | 3.396 | 0.000 |
| H22 | 2.297 | 1.358 | 1.166 | 2.297 | 1.358 | 1.166 | -0.662 | 0.452 | 0.622 | 0.000 |
| H23 | -1.534 | 2.059 | 0.862 | -1.534 | 2.059 | 0.862 | -0.002 | -0.004 | -0.006 | 0.000 |
| H24 | -2.579 | 1.118 | -0.232 | -2.579 | 1.118 | -0.232 | 0.001 | -0.005 | 0.003 | 0.000 |
| H25 | -1.874 | 2.647 | -0.779 | -1.874 | 2.647 | -0.779 | -0.002 | 0.001 | -0.001 | 0.000 |

Sum of the work: 0.268 eV. Energy above the relaxed shape: 0.252 eV